Electron affinities of radicals, calculated (gas phase, 298.15 K, ±2 kJ/mol):

radical	anion	electron affinity (kJ/mol)
c1ccc(C[N]c2cccnc2)cc1	c1ccc(C[N-]c2cccnc2)cc1	200.5
c1ccc(C[N]c2cncnc2)cc1	c1ccc(C[N-]c2cncnc2)cc1	223.6
C1=NC2=C(CC(OCc3ccccc3)S2)[N]1	c1ccc(COC2Cc3[n-]cnc3S2)cc1	242.0